Vibrations, calculated (gas phase, harmonic):

**OCC[C@@H]1CC[C@]23CNCN[C@@]2(C(F)(F)F)SC[C@H]3C1, C13H21F3N2OS**

Harmonic vibrations (cm^-1): 17, 48, 70, 106, 137, 142, 158, 172, 190, 205, 216, 252, 270, 292, 309, 318, 322, 342, 362, 382, 401, 408, 436, 476, 493, 502, 524, 540, 552, 590, 601, 621, 667, 728, 743, 755, 768, 796, 828, 849, 877, 889, 905, 916, 954, 955, 976, 984, 999, 1018, 1035, 1058, 1077, 1083, 1092, 1108, 1118, 1129, 1134, 1165, 1175, 1184, 1189, 1203, 1212, 1220, 1227, 1241, 1262, 1285, 1289, 1298, 1311, 1318, 1347, 1366, 1377, 1378, 1381, 1385, 1390, 1396, 1409, 1410, 1419, 1422, 1480, 1482, 1494, 1497, 1502, 1505, 1511, 1512, 1519, 1527, 3005, 3007, 3026, 3027, 3045, 3049, 3056, 3059, 3064, 3066, 3071, 3083, 3094, 3103, 3106, 3109, 3120, 3136, 3512, 3528, 3842
Zero-point energy: 217.7 kcal/mol
Entropy at 298.15 K (vibrations below 60 cm^-1 counted as 60): 563.9 J/(mol K)
Rotational constants (GHz): 0.509, 0.229, 0.210

**OB(O)[C@@H]1CC[C@@H]2NCC[C@@H]21, C7H14BNO2**

Harmonic vibrations (cm^-1): 33, 72, 116, 158, 200, 280, 320, 389, 409, 451, 528, 537, 556, 605, 610, 675, 739, 778, 793, 855, 870, 911, 929, 945, 956, 982, 1002, 1017, 1028, 1037, 1054, 1090, 1117, 1132, 1146, 1216, 1218, 1237, 1261, 1267, 1291, 1315, 1322, 1338, 1345, 1350, 1359, 1377, 1390, 1432, 1470, 1491, 1497, 1507, 1510, 2996, 3008, 3015, 3038, 3046, 3061, 3079, 3085, 3100, 3106, 3110, 3485, 3852, 3886
Zero-point energy: 137.8 kcal/mol
Entropy at 298.15 K (vibrations below 60 cm^-1 counted as 60): 413.3 J/(mol K)
Rotational constants (GHz): 1.823, 0.842, 0.694

**OB(O)[C@@H]1CC[C@@H]2NCC[C@H]21, C7H14BNO2**

Harmonic vibrations (cm^-1): 14, 65, 78, 108, 181, 222, 305, 335, 398, 472, 522, 525, 562, 576, 606, 625, 694, 761, 812, 872, 875, 900, 927, 936, 966, 990, 1016, 1024, 1033, 1046, 1080, 1124, 1146, 1160, 1178, 1185, 1217, 1244, 1252, 1273, 1289, 1299, 1308, 1330, 1342, 1378, 1391, 1415, 1420, 1426, 1434, 1496, 1502, 1516, 1532, 2909, 2996, 3014, 3030, 3044, 3056, 3066, 3074, 3103, 3109, 3120, 3552, 3856, 3893
Zero-point energy: 137.5 kcal/mol
Entropy at 298.15 K (vibrations below 60 cm^-1 counted as 60): 425.5 J/(mol K)
Rotational constants (GHz): 1.824, 0.783, 0.617

**COCOC(=O)/C=C\c1ccncc1, C10H11NO3**

Harmonic vibrations (cm^-1): 35, 38, 68, 71, 96, 139, 168, 188, 228, 250, 300, 383, 387, 436, 468, 507, 562, 597, 654, 677, 757, 763, 801, 821, 883, 890, 951, 982, 984, 989, 1001, 1005, 1007, 1091, 1107, 1123, 1172, 1182, 1214, 1230, 1242, 1246, 1270, 1314, 1317, 1358, 1416, 1439, 1445, 1482, 1498, 1515, 1522, 1529, 1596, 1642, 1681, 1776, 3021, 3025, 3101, 3148, 3161, 3162, 3171, 3176, 3192, 3198, 3204
Zero-point energy: 124.4 kcal/mol
Entropy at 298.15 K (vibrations below 60 cm^-1 counted as 60): 481.5 J/(mol K)
Rotational constants (GHz): 0.923, 0.606, 0.434